## Electron affinities of radicals, computed (gas phase, 298.15 K, ±3 kJ/mol)

radical,anion,electron affinity (kJ/mol)
N[N]C1CCNCC1,N[N-]C1CCNCC1,17
NNC1CC[N]CC1,NNC1CC[N-]CC1,95
ClC1=Cc2cccc(Cc3ccccc3)c2[N]1,Clc1cc2cccc(Cc3ccccc3)c2[n-]1,279
O=COCc1nnnc([N]O)c1SCS,O=COCc1nnnc([N-]O)c1SCS,306
[O]Nc1nnnc(COC=O)c1SCS,O=COCc1nnnc(N[O-])c1SCS,264
O=COCc1nnnc(NO)c1SC[S],O=COCc1nnnc(NO)c1SC[S-],336
[NH]C1CC(C(F)(F)F)CO1,[NH-]C1CC(C(F)(F)F)CO1,172
CN([CH]C#N)C(=O)CCc1ccccc1,CN([CH-]C#N)C(=O)CCc1ccccc1,175
CN(CC#N)C(=O)[CH]Cc1ccccc1,CN(CC#N)C(=O)[CH-]Cc1ccccc1,208
[CH2]C(=O)NC1CCC(C(F)(F)F)CC1C(F)(F)F,[CH2-]C(=O)NC1CCC(C(F)(F)F)CC1C(F)(F)F,189
CC(=O)[N]C1CCC(C(F)(F)F)CC1C(F)(F)F,CC(=O)[N-]C1CCC(C(F)(F)F)CC1C(F)(F)F,308